Geometry (calculated, gas phase, Å, at the energy minimum):

36
C11H18F2O5
C -1.4268 -2.5623 -1.0370
H -3.7292 -1.5863 0.2516
H 2.2479 -1.5834 0.0164
C -3.0038 -0.8411 -0.0643
H -0.6219 0.0883 1.5920
F -2.4986 -3.3996 -0.8620
C 0.5829 2.3546 1.0310
H 2.3217 4.0083 2.0491
H -2.2044 3.1678 0.8875
H 0.5345 2.4593 2.1201
H 2.7414 4.7135 0.4711
C 1.1489 0.9515 0.6532
C 1.1488 -2.7183 -1.0955
H 1.8767 -3.4354 -1.4825
H -0.2030 -3.9429 0.0139
O 1.5682 -2.2464 0.1766
H -0.3009 -4.1676 -1.7292
C 1.7685 0.8997 -0.7075
H 1.3298 1.5434 -1.4842
C -0.7727 1.9321 0.4633
H -0.8141 2.1906 -0.5986
H -1.3498 -1.8061 0.9412
O -0.6445 -0.4247 -0.4104
F -1.5385 -2.0697 -2.3042
O 2.7072 0.1801 -0.9717
C -1.5986 -1.4111 -0.0494
H 1.0693 -1.8979 -1.8102
O 1.1310 3.4912 0.4330
C 2.3969 3.8166 0.9756
H 3.1175 3.0110 0.8098
H -3.2545 -0.5042 -1.0685
O -1.9483 2.2796 1.1437
H -3.0553 0.0116 0.6110
H 1.7917 0.4446 1.3665
C -0.3326 0.4743 0.6113
C -0.1859 -3.4210 -0.9429

Structure: CO[C@H]1[C@H](O)[C@@H](O[C@@H](C)C(F)(F)CCO)[C@H]1C=O

37
C17H15N5
N 1.5990 1.2673 1.5910
C -0.0284 -3.0860 3.0203
C 1.9522 -2.9428 1.5197
C 0.8771 1.8747 0.7384
C -0.3255 1.3955 -2.8510
N -2.4681 0.8502 -3.6841
C 0.6063 1.7165 -1.7168
H 1.5699 1.2475 -1.9139
C -0.2624 -0.3730 3.0656
H 3.3920 -0.1342 0.2620
H 3.6141 -2.6042 0.2343
C -1.4098 1.7381 -0.2321
C -1.0068 -2.4294 3.7174
N -0.5886 1.1614 -5.1170
C -2.2764 1.0363 -1.2693
C 0.9157 -2.3435 2.2738
C 1.6936 -0.1396 1.5379
H 0.7791 2.7972 -1.7094
C -1.6835 1.1004 -2.6456
C 2.8199 -2.1521 0.8118
C 0.7866 -0.9348 2.2937
H 2.0474 -4.0197 1.5118
H -0.3623 0.7045 3.1136
H 0.8485 2.9627 0.8160
H -1.7878 1.5248 0.7682
H 0.0243 -4.1661 3.0352
N 0.1973 1.4137 -4.0730
H -3.2821 1.4524 -1.3083
C -1.8683 0.9006 -4.8765
H -1.7397 -2.9802 4.2909
H -2.4786 0.7089 -5.7475
C 2.6954 -0.7462 0.8181
N -1.1343 -1.0758 3.7529
H -2.3863 -0.0188 -1.0040
H 0.0826 0.1911 -0.2893
H -1.4580 2.8218 -0.3734
C 0.0459 1.2808 -0.3614

Structure: C(=N/c1cccc2ccncc12)/[C@H]1CCc2ncnnc2C1